**Computed conformers (isolated molecules, atoms numbered as in the SMILES, hydrogens last, machine-learned potential, ±0.004 eV)**

**O=C(Oc1nnc[nH]1)n1ccnn1**

| conformer | shape | ΔE (eV) |
| --- | --- | --- |
| 1 | O1-C2-O3-C4 -1°; C2-O3-C4-N5 -179°; O1-C2-N9-C10 179°; hydrogen bond N8-H···O1 2.08 Å | 0.000 |
| 2 | O1-C2-O3-C4 0°; C2-O3-C4-N5 -179°; O1-C2-N9-C10 0°; hydrogen bond N8-H···O1 2.07 Å | 0.019 |
| 3 | O1-C2-O3-C4 6°; C2-O3-C4-N5 85°; O1-C2-N9-C10 -3° | 0.082 |

**O=C(Oc1nncc2ccccc12)c1cccnc1S**

| conformer | shape | ΔE (eV) |
| --- | --- | --- |
| 1 | O1-C2-O3-C4 -5°; C2-O3-C4-N5 -100°; O1-C2-C14-C15 169°; N18-C19-S20-H29 -175° | 0.000 |
| 2 | O1-C2-O3-C4 123°; C2-O3-C4-N5 -13°; O1-C2-C14-C15 -31°; N18-C19-S20-H29 2° | 0.097 |

**O=C(Oc1nncnc1CCO)c1cnon1**

| conformer | shape | ΔE (eV) |
| --- | --- | --- |
| 1 | O1-C2-O3-C4 3°; C2-O3-C4-N5 77°; N8-C9-C10-C11 -85°; C9-C10-C11-O12 -70°; C10-C11-O12-H23 82°; hydrogen bond O12-H···O1 2.27 Å | 0.000 |
| 2 | O1-C2-O3-C4 2°; C2-O3-C4-N5 97°; N8-C9-C10-C11 13°; C9-C10-C11-O12 -68°; C10-C11-O12-H23 68°; hydrogen bond O12-H···N8 2.18 Å | 0.001 |
| 3 | O1-C2-O3-C4 2°; C2-O3-C4-N5 108°; N8-C9-C10-C11 17°; C9-C10-C11-O12 -69°; C10-C11-O12-H23 66°; hydrogen bond O12-H···N8 2.17 Å | 0.042 |
| 4 | O1-C2-O3-C4 5°; C2-O3-C4-N5 77°; N8-C9-C10-C11 -87°; C9-C10-C11-O12 -72°; C10-C11-O12-H23 88°; hydrogen bond O12-H···O1 2.25 Å | 0.059 |
| 5 | O1-C2-O3-C4 -3°; C2-O3-C4-N5 74°; N8-C9-C10-C11 -91°; C9-C10-C11-O12 -69°; C10-C11-O12-H23 161° | 0.062 |

**O=C(Oc1nnco1)c1ccccc1C(F)(F)F**

| conformer | shape | ΔE (eV) |
| --- | --- | --- |
| 1 | O1-C2-O3-C4 3°; C2-O3-C4-N5 104°; O1-C2-C9-C10 -143°; C13-C14-C15-F16 -15° | 0.000 |
| 2 | O1-C2-O3-C4 -5°; C2-O3-C4-N5 107°; O1-C2-C9-C10 -42°; C13-C14-C15-F16 21° | 0.003 |
| 3 | O1-C2-O3-C4 -1°; C2-O3-C4-N5 -105°; O1-C2-C9-C10 -148°; C13-C14-C15-F16 -13° | 0.022 |